Calculated geometry (isolated molecules, Å, at the energy minimum)

52
C15H30FNO2S2Si
H 4.437 1.798 2.715
S 3.810 0.401 1.107
H -0.557 2.523 -2.798
H 3.078 2.210 -0.157
H 0.726 1.433 0.915
H 4.407 1.327 -0.923
C -2.973 -3.004 0.737
H 5.730 0.948 2.066
H -1.582 2.189 1.219
H 2.868 -2.003 -0.971
H -0.643 4.254 -2.397
H -4.052 -2.438 2.506
H 1.509 0.889 -3.841
C 0.176 -1.036 -0.091
H -1.909 -1.033 -0.478
H -2.836 -0.555 2.987
H -3.055 -4.055 1.023
H -0.855 -3.242 0.593
C -4.088 -2.230 1.432
H -3.133 -2.966 -0.345
C -1.377 1.334 0.573
C 0.053 1.459 0.052
H 3.825 -1.382 -2.308
C -1.563 0.027 1.344
S 0.405 3.097 -0.650
C 0.461 0.274 -0.820
O 4.530 -0.800 0.816
C -4.065 -0.712 1.251
C 2.822 -1.406 -1.880
H -3.229 0.989 2.281
F -0.390 0.271 -1.974
H -2.087 1.371 -0.257
H -4.014 -0.454 0.189
H 0.867 -1.121 0.753
C -2.936 -0.034 2.032
H -1.357 -2.494 2.093
H 0.387 -1.864 -0.771
H -5.016 -0.317 1.613
H 2.045 2.346 -2.995
H -0.800 0.007 2.132
C -1.268 -1.141 0.402
C -0.766 3.243 -2.013
N 4.855 1.416 1.879
H -5.045 -2.619 1.077
H -1.788 3.125 -1.662
H 3.234 1.198 -3.634
H 2.164 -1.903 -2.595
Si 2.232 0.330 -1.562
C 2.256 1.291 -3.157
O 2.602 0.361 1.878
C -1.553 -2.515 1.016
C 3.455 1.216 -0.401

Structure: CS[C@H]1C[C@H]2CCCCC[C@@H]2C[C@]1(F)[Si](C)(C)CS(N)(=O)=O

52
C15H30FNO2S2Si
H 3.306 -1.054 -1.928
O 3.239 1.623 -2.479
H -0.768 -4.728 0.491
C -0.755 0.341 1.628
C -1.487 1.977 3.438
C -0.317 1.395 2.649
C 1.122 -2.413 -3.155
C -2.455 2.848 2.644
H 0.156 1.432 -2.566
N 4.532 1.023 -0.448
H -1.093 -2.327 0.962
C -1.976 2.147 0.237
Si 0.848 -0.916 -2.081
H 1.221 -0.330 1.142
H 0.247 2.186 2.146
H 1.087 0.736 -3.885
H -3.833 2.867 1.016
C -0.188 -1.875 0.541
C 0.283 -0.771 1.490
C 2.559 -0.576 -1.292
H -1.100 2.567 4.272
H 1.866 -2.181 -3.920
C 0.320 0.521 -3.141
H -2.484 2.178 -0.729
S 3.046 1.102 -1.161
H -1.871 0.191 -1.626
S 1.073 -3.183 0.509
H 2.644 -1.019 -0.303
H -2.041 1.144 3.883
H 0.199 -2.709 -3.651
H -1.674 -0.126 2.003
C -3.013 2.234 1.360
H 0.772 -5.464 0.019
H 0.483 -1.222 2.464
O 2.168 1.752 -0.233
H 4.516 1.463 0.461
H 0.373 0.932 3.359
H 1.485 -3.257 -2.569
H -3.284 3.121 3.300
C -0.572 -1.319 -0.824
H -0.134 -4.475 -1.150
C 0.132 -4.594 -0.105
H -0.606 0.270 -3.663
F -1.279 -2.363 -1.501
C -1.049 0.921 0.242
H -1.955 3.784 2.376
C -1.586 -0.197 -0.647
H -0.088 1.248 -0.166
H -1.366 3.053 0.281
H -3.453 1.253 1.563
H 5.237 1.420 -1.053
H -2.487 -0.631 -0.199

Structure: CS[C@H]1C[C@H]2CCCCC[C@@H]2C[C@@]1(F)[Si](C)(C)CS(N)(=O)=O

25
C6H14F2O2Si
H -2.270 1.825 0.912
C 0.597 -1.335 -1.002
H 0.263 0.616 -2.564
H 0.111 -1.484 2.201
H 2.010 1.901 0.484
C -1.228 2.125 1.033
F 1.109 -3.136 -2.410
Si -0.069 0.664 0.961
H 1.659 -1.095 -0.962
C 1.694 1.192 1.248
C 0.315 -2.040 -2.301
H 0.370 -2.042 -0.204
O -1.571 -0.442 -1.088
C -0.221 -0.061 -0.805
O 0.185 0.975 -1.673
H -1.576 -1.040 1.929
H -0.719 -2.348 -2.424
F 0.629 -1.228 -3.363
H 2.374 0.339 1.221
H -0.985 2.848 0.255
H -1.148 2.628 1.998
C -0.590 -0.648 2.180
H 1.803 1.669 2.223
H -2.104 0.356 -1.039
H -0.638 -0.237 3.189

Structure: C[Si](C)(C)C(O)(O)CC(F)F